Relaxed molecules: calculated positions (Å); atoms in the order of the SMILES, hydrogens last

{"atoms": ["C", "C", "O", "C", "C", "N", "C", "C", "S", "C", "O", "H", "H", "H", "H", "H", "H", "H", "H", "H", "H", "H", "H", "H"],
 "positions": [[3.157, 2.168, -0.759], [2.49, 0.868, -0.381], [3.073, -0.198, -0.505], [1.12, 0.972, 0.132], [0.485, -0.165, 0.499], [-0.764, -0.27, 1.014], [-1.566, 0.925, 1.201], [-1.367, -1.553, 1.17], [-2.485, -2.054, -0.205], [-1.268, -1.983, -1.518], [-3.405, -0.908, -0.417], [3.246, 2.806, 0.121], [4.141, 1.971, -1.17], [2.549, 2.705, -1.488], [0.654, 1.943, 0.193], [1.027, -1.096, 0.387], [-2.494, 0.657, 1.693], [-1.813, 1.388, 0.246], [-1.012, 1.637, 1.816], [-2.015, -1.567, 2.047], [-0.609, -2.33, 1.27], [-1.803, -2.205, -2.438], [-0.843, -0.983, -1.564], [-0.496, -2.732, -1.346]]}

Bonds of each atom but hydrogen, with their lengths:
C1: C2 1.509, H12 1.091, H13 1.084, H14 1.091
C2: C1 1.509, O3 1.221, C4 1.467
O3: C2 1.221
C4: C2 1.467, C5 1.353, H15 1.079
C5: C4 1.353, N6 1.355, H16 1.083
N6: C5 1.355, C7 1.451, C8 1.426
C7: N6 1.451, H17 1.084, H18 1.090, H19 1.092
C8: N6 1.426, S9 1.842, H20 1.091, H21 1.090
S9: C8 1.842, C10 1.792, O11 1.485
C10: S9 1.792, H22 1.087, H23 1.088, H24 1.089
O11: S9 1.485

Double bonds: C2=O3, C4=C5, S9=O11

SMILES: CC(=O)/C=C/N(C)C[S@](C)=O


{"atoms": ["C", "C", "C", "C", "C", "C", "C", "C", "C", "O", "C", "H", "H", "H", "H", "H", "H", "H", "H", "H", "H", "H", "H"],
 "positions": [[-0.873, 1.348, 4.42], [0.279, 1.349, 4.07], [1.675, 1.345, 3.64], [1.896, 0.863, 2.233], [0.935, 0.48, 1.383], [1.194, 0.032, 0.031], [0.22, -0.329, -0.829], [0.47, -0.766, -2.181], [-0.49, -1.119, -3.05], [-1.802, -1.122, -2.709], [-2.68, -1.293, -3.808], [-1.886, 1.348, 4.737], [2.078, 2.356, 3.742], [2.253, 0.725, 4.331], [2.931, 0.844, 1.91], [-0.099, 0.503, 1.709], [2.23, -0.003, -0.294], [-0.813, -0.29, -0.503], [1.492, -0.819, -2.532], [-0.261, -1.436, -4.061], [-3.683, -1.361, -3.402], [-2.448, -2.211, -4.352], [-2.62, -0.443, -4.489]]}

Bonds of each atom but hydrogen, with their lengths:
C1: C2 1.204, H12 1.061
C2: C1 1.204, C3 1.461
C3: C2 1.461, C4 1.504, H13 1.093, H14 1.094
C4: C3 1.504, C5 1.339, H15 1.084
C5: C4 1.339, C6 1.448, H16 1.084
C6: C5 1.448, C7 1.349, H17 1.086
C7: C6 1.349, C8 1.443, H18 1.084
C8: C7 1.443, C9 1.342, H19 1.082
C9: C8 1.342, O10 1.356, H20 1.084
O10: C9 1.356, C11 1.417
C11: O10 1.417, H21 1.084, H22 1.092, H23 1.091

Double bonds: C4=C5, C6=C7, C8=C9
Triple bond: C1#C2

SMILES: C#CC/C=C/C=C/C=C\OC


{"atoms": ["N", "C", "C", "C", "C", "C", "C", "C", "O", "O", "H", "H", "H", "H", "H", "H", "H", "H", "H"],
 "positions": [[-1.397, 0.882, 2.346], [-1.269, 0.831, 1.197], [-1.047, 0.757, -0.24], [-0.436, 2.068, -0.808], [0.967, 1.447, -0.635], [0.3, 0.056, -0.591], [0.851, -0.995, 0.341], [-0.025, -2.216, 0.38], [-1.056, -2.352, -0.225], [0.478, -3.168, 1.189], [-1.936, 0.358, -0.72], [-0.703, 2.176, -1.857], [-0.659, 2.988, -0.277], [1.392, 1.705, 0.336], [1.705, 1.629, -1.411], [0.199, -0.348, -1.598], [0.934, -0.614, 1.361], [1.854, -1.301, 0.041], [-0.152, -3.901, 1.172]]}

Bonds of each atom but hydrogen, with their lengths:
N1: C2 1.157
C2: N1 1.157, C3 1.456
C3: C2 1.456, C4 1.554, C6 1.559, H11 1.086
C4: C3 1.554, C5 1.544, H12 1.088, H13 1.085
C5: C4 1.544, C6 1.543, H14 1.091, H15 1.086
C6: C3 1.559, C5 1.543, C7 1.509, H16 1.090
C7: C6 1.509, C8 1.503, H17 1.092, H18 1.091
C8: C7 1.503, O9 1.203, O10 1.347
O9: C8 1.203
O10: C8 1.347, H19 0.967

Double bond: C8=O9
Triple bond: N1#C2

SMILES: N#C[C@H]1CC[C@H]1CC(=O)O


{"atoms": ["C", "C", "C", "C", "O", "C", "C", "C", "C", "H", "H", "H", "H", "H", "H", "H", "H", "H", "H", "H", "H"],
 "positions": [[2.683, -2.017, -0.864], [1.688, -1.335, -1.428], [1.576, 0.155, -1.401], [0.372, 0.676, -0.676], [0.223, 2.009, -0.895], [-0.43, -0.053, 0.116], [-1.569, 0.476, 0.878], [-2.457, 1.345, 0.37], [-1.692, -0.027, 2.288], [2.73, -3.095, -0.92], [3.478, -1.511, -0.332], [0.903, -1.871, -1.948], [2.468, 0.594, -0.95], [1.525, 0.543, -2.422], [-0.503, 2.321, -0.34], [-0.155, -1.087, 0.277], [-3.268, 1.726, 0.976], [-2.427, 1.649, -0.669], [-1.773, -1.115, 2.291], [-0.805, 0.229, 2.867], [-2.568, 0.386, 2.782]]}

Bonds of each atom but hydrogen, with their lengths:
C1: C2 1.332, H10 1.080, H11 1.082
C2: C1 1.332, C3 1.494, H12 1.083
C3: C2 1.494, C4 1.499, H13 1.092, H14 1.093
C4: C3 1.499, O5 1.359, C6 1.342
O5: C4 1.359, H15 0.966
C6: C4 1.342, C7 1.469, H16 1.082
C7: C6 1.469, C8 1.342, C9 1.502
C8: C7 1.342, H17 1.082, H18 1.083
C9: C7 1.502, H19 1.091, H20 1.090, H21 1.087

Double bonds: C1=C2, C4=C6, C7=C8

SMILES: C=CC/C(O)=C/C(=C)C